Vibrations of C=C(C)CC(=O)[C@@H](O)F, C6H9FO2 (calculated, gas phase, harmonic)

Vibrational wavenumbers, cm⁻¹: 14, 54, 77, 137, 181, 222, 312, 367, 387, 414, 493, 534, 547, 602, 692, 775, 814, 889, 929, 949, 995, 1013, 1041, 1074, 1136, 1193, 1237, 1289, 1320, 1352, 1382, 1422, 1453, 1475, 1487, 1490, 1501, 1704, 1781, 3032, 3062, 3093, 3118, 3126, 3134, 3146, 3236, 3701
Zero-point energy: 3.929 eV
Entropy at 298.15 K (vibrations below 60 cm^-1 counted as 60): 410.8 J/(mol K)
Rotational constants (GHz): 2.487, 1.079, 0.925